**Vibrations, calculated (isolated molecules, harmonic)**

O=C(O[C@H]1NC[C@@H]2CCCCC[C@H]2O1)n1ncnn1, C11H17N5O3

Vibrational wavenumbers, cm⁻¹: 28, 34, 45, 64, 102, 115, 163, 169, 171, 222, 245, 275, 300, 322, 338, 369, 392, 419, 473, 488, 504, 536, 579, 623, 673, 683, 714, 753, 770, 784, 833, 850, 871, 889, 903, 920, 936, 972, 989, 1020, 1030, 1033, 1047, 1059, 1071, 1085, 1096, 1106, 1129, 1133, 1153, 1171, 1180, 1204, 1223, 1234, 1247, 1249, 1280, 1286, 1293, 1309, 1317, 1319, 1342, 1359, 1368, 1374, 1381, 1391, 1398, 1400, 1407, 1411, 1418, 1430, 1489, 1492, 1494, 1498, 1502, 1502, 1508, 1514, 1869, 2954, 3014, 3017, 3025, 3028, 3030, 3034, 3037, 3052, 3057, 3068, 3080, 3082, 3090, 3101, 3296, 3503
Zero-point energy: 788 kJ/mol
Entropy at 298.15 K (vibrations below 60 cm^-1 counted as 60): 536.8 J/(mol K)
Rotational constants (GHz): 1.101, 0.160, 0.151

O=C(O[C@H]1NC[C@@H]2CCCCC[C@@H]2O1)n1ncnn1, C11H17N5O3

Vibrational wavenumbers, cm⁻¹: 28, 34, 42, 67, 92, 106, 141, 167, 193, 211, 230, 276, 306, 337, 362, 370, 413, 453, 469, 511, 542, 558, 604, 667, 678, 716, 725, 742, 772, 780, 820, 844, 853, 863, 888, 904, 916, 936, 943, 982, 992, 1004, 1022, 1031, 1041, 1062, 1083, 1112, 1131, 1148, 1165, 1169, 1177, 1199, 1207, 1224, 1246, 1250, 1270, 1281, 1285, 1300, 1320, 1331, 1349, 1360, 1371, 1375, 1381, 1394, 1399, 1405, 1409, 1419, 1433, 1437, 1476, 1492, 1494, 1495, 1502, 1504, 1511, 1516, 1862, 3018, 3020, 3024, 3029, 3034, 3037, 3039, 3053, 3061, 3074, 3082, 3083, 3088, 3108, 3154, 3296, 3559
Zero-point energy: 789 kJ/mol
Entropy at 298.15 K (vibrations below 60 cm^-1 counted as 60): 536.0 J/(mol K)
Rotational constants (GHz): 1.005, 0.183, 0.174